Calculated tautomers (isolated molecules, 298.15 K, ±1.5 kJ/mol)

tautomer A: tautomer B | ΔH (A to B) (kJ/mol) | ΔG (A to B) (kJ/mol) | B at equilibrium (%)
- CCC(=O)C=[N+]=[N-]: CC=C(O)C=[N+]=[N-] | 70.6 | 68.6 | <1
- CCCC(=O)C=[N+]=[N-]: CCC=C(O)C=[N+]=[N-] | 66.7 | 65.6 | <1